# Reaction enthalpies from bond strengths (calculated, isolated molecules, 298.15 K, bond dissociation enthalpies in kJ/mol, machine-learned potential, ±2 kJ/mol)

O=C(O)CNC(=O)CO + hydrogen sulfide, S → O=C(O)CNC(=O)CS + water, O
Broken: C-O in O=C(O)CNC(=O)CO 384.1, S-H in hydrogen sulfide, S 380.5
Formed: C-S in O=C(O)CNC(=O)CS 296.4, O-H in water, O 496.4
ΔH = 764.6 - 792.8 = -28.2 kJ/mol